Computed molecules in contact (gas phase, best geometry found, against the relaxed molecules far apart, from a machine-learned potential, ±0.1 kcal/mol)

pair: energy gained on contact (kcal/mol), closest contact
O=C(F)CS with C: 1.8, H···H 2.61 Å
C=C(C)CP with CN: 3.5, H···H 2.59 Å
CC(Br)Br with C=O: 4.4, H···O 2.28 Å
C=C(C)[P@@H]C with CC(C)=O: 5.0, H···O 2.58 Å
C[S@@](=O)CCCl with Clc1ccccc1: 5.4, H···C 2.81 Å
CC(=O)CP with CC#N: 5.6, O···H 2.39 Å
O=C(O)/C=N/O with CS: 6.7, H···S 2.28 Å
CO with CNC(C)=O: 8.4, H···O 1.85 Å
C#CC/C=N/N with O=c1cccc[nH]1: 9.4, N···H 1.96 Å
OC=O with OCCO: 11.3, H···O 1.73 Å
O[C@@H]1CS1 with CNC: 11.7, H···N 1.78 Å
CS(C)=O with OO: 12.0, O···H 1.73 Å

13
O=C(F)CS and C, energy gained on contact 1.8 kcal/mol
O -0.52 -1.16 1.72
C -1.16 -0.92 0.76
F -2.37 -0.33 0.87
C -0.84 -1.13 -0.69
S 0.65 -2.10 -0.99
H -1.67 -1.66 -1.15
H -0.78 -0.15 -1.16
H 1.46 -1.35 -0.24
C 1.05 1.76 0.17
H 1.18 1.04 0.97
H 1.34 1.32 -0.78
H 0.00 2.06 0.13
H 1.66 2.63 0.37

21
C=C(C)CP and CN, energy gained on contact 3.5 kcal/mol
C 2.27 0.71 0.15
C 1.15 1.37 -0.19
C 1.19 2.72 -0.84
C -0.20 0.77 0.08
P -1.11 0.11 -1.39
H 2.22 -0.26 0.62
H 3.25 1.13 -0.05
H 0.63 3.44 -0.24
H 0.73 2.69 -1.83
H 2.21 3.07 -0.95
H -0.11 -0.08 0.75
H -0.86 1.50 0.55
H -0.02 -0.50 -2.03
H -1.06 1.27 -2.21
C -1.79 -2.34 1.50
N -0.79 -2.63 0.48
H -2.28 -1.40 1.26
H -2.57 -3.10 1.62
H -1.29 -2.22 2.46
H -1.25 -2.75 -0.42
H -0.33 -3.51 0.68

12
CC(Br)Br and C=O, energy gained on contact 4.4 kcal/mol
C 1.14 1.56 1.06
C 0.60 0.48 0.17
Br 1.75 -1.08 0.20
Br 0.41 1.13 -1.65
H 2.13 1.87 0.74
H 1.20 1.19 2.08
H 0.47 2.42 1.03
H -0.38 0.12 0.44
C -1.82 -1.93 -1.03
O -2.10 -1.30 -0.04
H -2.55 -2.63 -1.48
H -0.84 -1.84 -1.52